## Bond strengths (computed, gas phase, 298.15 K, ±2 kJ/mol)

### O=C(O)[SiH2]OCCl

bond: radicals formed; bond dissociation enthalpy (kJ/mol)
O-Si: O=C(O)[SiH2] + [O]CCl; 472
C-O: O=[C][SiH2]OCCl + [OH]; 429
C-O: [O][SiH2]C(=O)O + [CH2]Cl; 409
C-H: O=C(O)[SiH2]O[CH]Cl + [H]; 406
Si-H: O=C(O)[SiH]OCCl + [H]; 391
O-H: [O]C(=O)[SiH2]OCCl + [H]; 384
C-Si: O=[C]O + [SiH2]OCCl; 355
C-Cl: [CH2]O[SiH2]C(=O)O + [Cl]; 351

### COCC(=O)OCC(=O)OC

C-O: COC[C]=O + COC(=O)C[O]; 421
C-O: COCC(=O)OC[C]=O + C[O]; 420
C-H: [CH2]OC(=O)COC(=O)COC + [H]; 417
C-H: [CH2]OCC(=O)OCC(=O)OC + [H]; 405
C-H: COCC(=O)O[CH]C(=O)OC + [H]; 390
C-C: [CH2]OC(=O)COC + CO[C]=O; 381
C-O: COCC(=O)OCC([O])=O + [CH3]; 377
C-C: [CH2]OC + COC(=O)CO[C]=O; 373
C-H: CO[CH]C(=O)OCC(=O)OC + [H]; 368
C-O: [CH3] + COC(=O)COC(=O)C[O]; 356
C-O: COCC([O])=O + [CH2]C(=O)OC; 352
C-O: C[O] + [CH2]C(=O)OCC(=O)OC; 332

### CC(=O)CC=NCS

C-H: CC(=O)C[C]=NCS + [H]; 411
C-H: [CH2]C(=O)CC=NCS + [H]; 402
S-H: CC(=O)CC=NC[S] + [H]; 366
C-C: [CH3] + O=[C]CC=NCS; 356
C-C: [CH2]C(C)=O + [CH]=NCS; 355
C-H: CC(=O)[CH]C=NCS + [H]; 355
C-H: CC(=O)CC=N[CH]S + [H]; 344
C-C: C[C]=O + [CH2]C=NCS; 299
C-N: CC(=O)CC=[N] + [CH2]S; 288
C-S: [CH2]N=CCC(C)=O + [SH]; 261

### CC(C)(C)C1CC(C(F)(F)F)CCC1=O

C-F: CC(C)(C)C1CC([C](F)F)CCC1=O + [F]; 534
C-H: [CH2]C(C)(C)C1CC(C(F)(F)F)CCC1=O + [H]; 425
C-C: CC(C)(C)C1C[CH]CCC1=O + F[C](F)F; 419
C-H: CC(C)(C)C1C[C](C(F)(F)F)CCC1=O + [H]; 418
C-H: CC(C)(C)C1CC(C(F)(F)F)[CH]CC1=O + [H]; 417
C-H: CC(C)(C)C1[CH]C(C(F)(F)F)CCC1=O + [H]; 413
C-H: CC(C)(C)C1CC(C(F)(F)F)C[CH]C1=O + [H]; 386
C-H: CC(C)(C)[C]1CC(C(F)(F)F)CCC1=O + [H]; 372
C-C: [CH3] + C[C](C)C1CC(C(F)(F)F)CCC1=O; 355
C-C: C[C](C)C + O=C1[CH]CC(C(F)(F)F)CC1; 316